## Enthalpies of isomers of C16H24F2N4O, calculated (gas phase, 298.15 K, ±0.3 kcal/mol)

isomer: enthalpy above the lowest of these (kcal/mol)
C[C@@H]1C[C@]2(Cc3ccnc(N(C)C)c3)N[C@]2(N(C)CC(F)F)O1: 1.0
C[C@@H]1C[C@@]2(Cc3ccnc(N(C)C)c3)N[C@@]2(N(C)CC(F)F)O1: 0.0